Reaction energies, computed (isolated molecules, 298.15 K, machine-learned potential, ±0.6 kcal/mol)

reaction: type | reaction enthalpy (kcal/mol) | Gibbs energy of reaction (kcal/mol)
CCCOC(=O)NCO = CCCOC(=O)NC=O + hydrogen, [H][H]: loss of hydrogen from the alcohol | 9.3 | 0.6
CCCOC(=O)NCO + water, O = CCCOC(=O)O + NCO: hydrolysis of the C(=O)-N bond | 8.3 | 6.9
CCCOC(=O)NCO + water, O = 1-propanol, CCCO + O=C(O)NCO: hydrolysis of the C(=O)-O bond | 4.4 | 3.0
CCCOC(=O)NCO + methane, C = ethane, CC + CCOC(=O)NCO: exchange of groups with methane | 2.5 | 1.8
CCCOC(=O)NCS + methane, C = ethane, CC + CCOC(=O)NCS: exchange of groups with methane | 2.5 | 1.8
CCCOC(=O)NCS + water, O = CCCOC(=O)O + NCS: hydrolysis of the C(=O)-N bond | 7.7 | 6.2
CCCOC(=O)NCS + water, O = 1-propanol, CCCO + O=C(O)NCS: hydrolysis of the C(=O)-O bond | 4.5 | 2.9
CCCOC(=O)NCS + chlorine, ClCl = CCCOC(=O)NC(S)Cl + hydrogen chloride, Cl: chlorination of a saturated carbon | -26.8 | -26.5
CCNC(=O)OC + water, O = CCNC(=O)O + methanol, CO: hydrolysis of the C(=O)-O bond | 4.1 | 3.0
CCNC(=O)OC + chlorine, ClCl = CCNC(=O)OCCl + hydrogen chloride, Cl: chlorination of a saturated carbon | -27.3 | -26.7
CCNC(=O)OC + chlorine, ClCl = COC(=O)NC(C)Cl + hydrogen chloride, Cl: chlorination of a saturated carbon | -31.2 | -30.1
CCNC(=O)OC + methane, C = ethane, CC + CNC(=O)OC: exchange of groups with methane | 4.8 | 3.5
CCNC(=O)OCC + water, O = CCNC(=O)O + ethanol, CCO: hydrolysis of the C(=O)-O bond | 4.0 | 2.5
CCNC(=O)OCC + water, O = ethylamine, CCN + CCOC(=O)O: hydrolysis of the C(=O)-N bond | 8.8 | 7.7
CCNC(=O)OCC + methane, C = ethane, CC + CCOC(=O)NC: exchange of groups with methane | 4.8 | 3.4
CCNC(=O)OCC + chlorine, ClCl = CCNC(=O)OC(C)Cl + hydrogen chloride, Cl: chlorination of a saturated carbon | -31.1 | -30.6